# Electron affinities of radicals (computed, gas phase, 298.15 K, ±0.4 kcal/mol)

radical: anion | electron affinity (kcal/mol)
[S]C1COC(S)C1: [S-]C1COC(S)C1 | 60.4
[S]C1CC(S)CO1: [S-]C1CC(S)CO1 | 60.2